## Calculated electron affinities of radicals (gas phase, 298.15 K, ±2 kJ/mol)

radical: anion, electron affinity (kJ/mol)
[CH2]C(=O)NC1CCCC(C)O1: [CH2-]C(=O)NC1CCCC(C)O1, 156.3
[CH2]C(=O)NC1CCCC(Br)O1: [CH2-]C(=O)NC1CCCC(Br)O1, 177.2
[CH2]C(=O)NC1CCCC(C=O)O1: [CH2-]C(=O)NC1CCCC(C=O)O1, 177.4
[CH2]C(=O)C1CCCCO1: [CH2-]C(=O)C1CCCCO1, 177.9
[CH2]C(=O)C1CCCC(C)O1: [CH2-]C(=O)C1CCCC(C)O1, 178.4
CC(=O)C1CCC[C](S(C)(=O)=O)O1: CC(=O)C1CCC[C-](S(C)(=O)=O)O1, 184.2
[CH2]C(=O)C1CCCC(F)O1: [CH2-]C(=O)C1CCCC(F)O1, 192.7
[CH2]C(=O)C1CCCC(C(F)(F)F)O1: [CH2-]C(=O)C1CCCC(C(F)(F)F)O1, 202.3
[CH2]C(=O)C1CCCC(O)O1: [CH2-]C(=O)C1CCCC(O)O1, 225.0
[CH2]C(=O)C1CCCC(S(C)(=O)=O)O1: [CH2-]C(=O)C1CCCC(S(C)(=O)=O)O1, 236.2
[CH2]S(=O)(=O)C1CCCC(C(C)=O)O1: [CH2-]S(=O)(=O)C1CCCC(C(C)=O)O1, 241.5
CC(=O)C1CCCC([O])O1: CC(=O)C1CCCC([O-])O1, 266.0
CC(=O)[N]C1CCCC(C)O1: CC(=O)[N-]C1CCCC(C)O1, 286.4
CC(=O)[N]C1CCCC(C=O)O1: CC(=O)[N-]C1CCCC(C=O)O1, 298.9
CC(=O)[N]C1CCCC(Br)O1: CC(=O)[N-]C1CCCC(Br)O1, 300.8